## Tautomers (calculated, gas phase, 298.15 K, ±3 kJ/mol)

tautomer A: tautomer B; ΔH (A to B) (kJ/mol); ΔG (A to B) (kJ/mol); B at equilibrium (%)
- C=Cc1ccc(C=C)[nH]1: C=CC1=NC(=CC)C=C1; 31; 30; <1
- NC(=O)C1CCC(Cc2ccccc2)C1: N=C(O)C1CCC(Cc2ccccc2)C1; 51; 52; <1
- NC(=O)C1CCC(Cc2ccccc2)C1: NC(O)=C1CCC(Cc2ccccc2)C1; 93; 93; <1
- ON=C(Cc1ccc(Cl)cc1)c1ccncc1: O=NC(Cc1ccc(Cl)cc1)=C1C=CNC=C1; 93; 93; <1
- ON=C(Cc1ccc(Cl)cc1)c1ccncc1: O=NC(Cc1ccc(Cl)cc1)c1ccncc1; 76; 72; <1
- CC(=O)NC(C=O)CCc1ccccc1: CC(=O)NC(=CO)CCc1ccccc1; 10; 14; <1
- CC(=O)NC(C=O)CCc1ccccc1: CC(O)=NC(=CO)CCc1ccccc1; 69; 73; <1
- CC(=O)NC(C=O)CCc1ccccc1: CC(O)=NC(C=O)CCc1ccccc1; 55; 56; <1
- CC(=O)NC(C=O)CCc1ccccc1: C=C(O)NC(=CO)CCc1ccccc1; 139; 143; <1
- CC(=O)Nc1ccc(OC(C)=O)nc1: C=C(O)Oc1ccc(NC(C)=O)cn1; 90; 95; <1
- CC(=O)Nc1ccc(OC(C)=O)nc1: C=C(O)Nc1ccc(OC(=C)O)nc1; 190; 198; <1
- CC(=O)Nc1ccc(OC(C)=O)nc1: C=C(O)Oc1ccc(N=C(C)O)cn1; 129; 136; <1
- CC(=O)Nc1ccc(OC(C)=O)nc1: C=C(O)Nc1ccc(OC(C)=O)nc1; 104; 107; <1
- CC(=O)CC=CCC(C)(C)C: CC(=O)C=CCCC(C)(C)C; -4; -4; 81
- CC(=O)CC=CCC(C)(C)C: C=C(O)C=CCCC(C)(C)C; 40; 43; <1
- CC(=O)CC=CCC(C)(C)C: C=C(O)CC=CCC(C)(C)C; 47; 50; <1
- CC(=O)CC=CCC(C)(C)C: CC(O)=CC=CCC(C)(C)C; 24; 25; <1